# Tautomers, calculated (gas phase, 298.15 K, machine-learned potential, ±3 kJ/mol)

tautomer A                    tautomer B                    ΔH (A to B) (kJ/mol)  ΔG (A to B) (kJ/mol)
CN(C)CC(=O)CF                 CN(C)CC(O)=CF                 29.4                  33.1
CN(C)CC(=O)CF                 CN(C)C=C(O)CF                 17.5                  18.9
N#CCC(=O)CCC(=O)c1ccc(Cl)cc1  N#CC=C(O)CCC(=O)c1ccc(Cl)cc1  14.1                  17.7
N#CCC(=O)CCC(=O)c1ccc(Cl)cc1  N#CCC(O)=CCC(=O)c1ccc(Cl)cc1  41.3                  43.7
N#CCC(=O)CCC(=O)c1ccc(Cl)cc1  N#CC=C(O)CC=C(O)c1ccc(Cl)cc1  66.9                  68.6
N#CCC(=O)CCC(=O)c1ccc(Cl)cc1  N#CCC(O)=CC=C(O)c1ccc(Cl)cc1  73.6                  72.8